Electron affinities of radicals (calculated, isolated molecules, 298.15 K, machine-learned potential, ±2 kJ/mol)

radical: anion, electron affinity (kJ/mol)
CN(C[NH])COC(=O)c1n[nH]nc1P(C)CCNC(F)F: CN(C[NH-])COC(=O)c1n[nH]nc1P(C)CCNC(F)F, 199.5
CN(CN)COC(=O)C1=N[N]N=C1P(C)CCNC(F)F: CN(CN)COC(=O)c1n[n-]nc1P(C)CCNC(F)F, 381.5
CN(CN)COC(=O)c1n[nH]nc1P(C)CC[N]C(F)F: CN(CN)COC(=O)c1n[nH]nc1P(C)CC[N-]C(F)F, 250.0
[CH2]C(=O)CC1C=C1C(C)=O: [CH2-]C(=O)CC1C=C1C(C)=O, 213.9
CC(=O)[CH]C1C=C1C(C)=O: CC(=O)[CH-]C1C=C1C(C)=O, 201.2
[CH2]C(=O)C1=CC1CC(C)=O: [CH2-]C(=O)C1=CC1CC(C)=O, 234.1
CC(=O)c1cnccc1[O]: CC(=O)c1cnccc1[O-], 340.6
CSCOC[O]: CSCOC[O-], 246.3
CP(C)(=O)CCCC[NH]: CP(C)(=O)CCCC[NH-], 118.9
[C]#Cc1ccc2ccc(S(C)(=O)=O)cc2n1: [C-]#Cc1ccc2ccc(S(C)(=O)=O)cc2n1, 371.0
C#Cc1ccc2ccc(S([CH2])(=O)=O)cc2n1: C#Cc1ccc2ccc(S([CH2-])(=O)=O)cc2n1, 251.2
[CH2]C(=O)C(O)(CO)OC: [CH2-]C(=O)C(O)(CO)OC, 253.1
[N-]=[N+]=NC(=O)[CH]C(=O)OCC(=O)O: [N-]=[N+]=NC(=O)[CH-]C(=O)OCC(=O)O, 377.8
[N-]=[N+]=NC(=O)CC(=O)O[CH]C(=O)O: [N-]=[N+]=NC(=O)CC(=O)O[CH-]C(=O)O, 210.4
[N-]=[N+]=NC(=O)CC(=O)OCC([O])=O: [N-]=[N+]=NC(=O)CC(=O)OCC(=O)[O-], 393.6
COC(=O)C1=N[N]C(OC)=C1: COC(=O)c1cc(OC)[n-]n1, 292.4